Conformers (calculated, gas phase, atoms numbered as in the SMILES, hydrogens last, from a machine-learned potential, ±0.1 kcal/mol)

**CC(=O)NCC(=C=O)C(C)(C)C**

conformer,shape,relative energy (kcal/mol)
1,C1-C2-N4-C5 -177°; C2-N4-C5-C6 115°; N4-C5-C6-C7 100°; C5-C6-C9-C10 177°,0.00
2,C1-C2-N4-C5 -172°; C2-N4-C5-C6 74°; N4-C5-C6-C7 -89°; C5-C6-C9-C10 -51°,0.73
3,C1-C2-N4-C5 -173°; C2-N4-C5-C6 75°; N4-C5-C6-C7 -88°; C5-C6-C9-C10 -170°,0.73
4,C1-C2-N4-C5 -178°; C2-N4-C5-C6 99°; N4-C5-C6-C7 -8°; C5-C6-C9-C10 -64°,1.66

**N/C=N\C(=O)CCCO**

conformer,shape,relative energy (kcal/mol)
1,H10-N1-C2-N3 -180°; C2-N3-C4-O5 -2°; N3-C4-C6-C7 72°; C4-C6-C7-C8 -84°; C6-C7-C8-O9 74°; hydrogen bond N1-H···O5 1.87 Å; hydrogen bond O9-H···N3 1.89 Å,0.00
2,H10-N1-C2-N3 0°; C2-N3-C4-O5 -1°; N3-C4-C6-C7 89°; C4-C6-C7-C8 50°; C6-C7-C8-O9 50°; hydrogen bond N1-H···O5 1.87 Å; hydrogen bond O9-H···O5 2.13 Å,0.11
3,H10-N1-C2-N3 0°; C2-N3-C4-O5 -2°; N3-C4-C6-C7 173°; C4-C6-C7-C8 71°; C6-C7-C8-O9 -84°; hydrogen bond N1-H···O5 1.89 Å; hydrogen bond O9-H···O5 1.85 Å,0.47
4,H10-N1-C2-N3 -180°; C2-N3-C4-O5 2°; N3-C4-C6-C7 -26°; C4-C6-C7-C8 -71°; C6-C7-C8-O9 57°; hydrogen bond N1-H···O5 1.86 Å; hydrogen bond O9-H···N3 2.11 Å,1.29

**C=COC(=O)CCC#N**

conformer,shape,relative energy (kcal/mol)
1,C1-C2-O3-C4 179°; C2-O3-C4-O5 0°; O3-C4-C6-C7 178°; C4-C6-C7-C8 -180°,0.00
2,C1-C2-O3-C4 179°; C2-O3-C4-O5 0°; O3-C4-C6-C7 -165°; C4-C6-C7-C8 70°,0.64
3,C1-C2-O3-C4 -178°; C2-O3-C4-O5 1°; O3-C4-C6-C7 -36°; C4-C6-C7-C8 -179°,1.66

**COCOCOCc1ccco1**

conformer,shape,relative energy (kcal/mol)
1,C1-O2-C3-O4 67°; O2-C3-O4-C5 72°; C3-O4-C5-O6 72°; O4-C5-O6-C7 65°; C5-O6-C7-C8 66°,0.00
2,C1-O2-C3-O4 -66°; O2-C3-O4-C5 -71°; C3-O4-C5-O6 -72°; O4-C5-O6-C7 -69°; C5-O6-C7-C8 -70°,0.80
3,C1-O2-C3-O4 67°; O2-C3-O4-C5 71°; C3-O4-C5-O6 68°; O4-C5-O6-C7 72°; C5-O6-C7-C8 -74°,1.38
4,C1-O2-C3-O4 -69°; O2-C3-O4-C5 176°; C3-O4-C5-O6 -70°; O4-C5-O6-C7 -65°; C5-O6-C7-C8 -67°,2.62
5,C1-O2-C3-O4 -69°; O2-C3-O4-C5 -90°; C3-O4-C5-O6 61°; O4-C5-O6-C7 67°; C5-O6-C7-C8 -160°,2.67

**CC(=O)OC/C(C#N)=N/O**

conformer,shape,relative energy (kcal/mol)
1,C1-C2-O4-C5 -179°; C2-O4-C5-C6 173°; O4-C5-C6-C7 -61°; C6-N9-O10-H16 180°,0.00
2,C1-C2-O4-C5 178°; C2-O4-C5-C6 -77°; O4-C5-C6-C7 -46°; C6-N9-O10-H16 178°,0.43
3,C1-C2-O4-C5 175°; C2-O4-C5-C6 -80°; O4-C5-C6-C7 -176°; C6-N9-O10-H16 -179°,0.80
4,C1-C2-O4-C5 177°; C2-O4-C5-C6 -80°; O4-C5-C6-C7 -177°; C6-N9-O10-H16 -179°,0.81

**NCS[C@H]1S[C@H]1OC(F)(F)F**

conformer,shape,relative energy (kcal/mol)
1,H12-N1-C2-S3 53°; N1-C2-S3-C4 73°; C2-S3-C4-S5 -167°; S5-C6-O7-C8 -86°; C6-O7-C8-F9 -175°,0.00
2,H12-N1-C2-S3 63°; N1-C2-S3-C4 -75°; C2-S3-C4-S5 81°; S5-C6-O7-C8 -177°; C6-O7-C8-F9 -57°,0.62
3,H12-N1-C2-S3 69°; N1-C2-S3-C4 -67°; C2-S3-C4-S5 -156°; S5-C6-O7-C8 -90°; C6-O7-C8-F9 -179°,0.66
4,H12-N1-C2-S3 175°; N1-C2-S3-C4 -61°; C2-S3-C4-S5 -158°; S5-C6-O7-C8 -89°; C6-O7-C8-F9 -59°,0.68
5,H12-N1-C2-S3 59°; N1-C2-S3-C4 -177°; C2-S3-C4-S5 -155°; S5-C6-O7-C8 -89°; C6-O7-C8-F9 -178°,1.11